**Computed tautomers (isolated molecules, 298.15 K, from a machine-learned potential, ±0.02 eV)**

tautomer A                    tautomer B                    ΔH (A to B) (eV)  ΔG (A to B) (eV)  B at equilibrium (%)
CCc1ocnc1CNc1cc(O)cnn1        CCc1ocnc1CNC1=NN=CC(=O)C1     0.555             0.525             <1
CCc1ocnc1CNc1cc(O)cnn1        CCc1ocnc1CNC1=CC(=O)CN=N1     0.853             0.811             <1
CCc1ocnc1CNc1cc(O)cnn1        CCc1ocnc1CN=c1cc(O)cn[nH]1    0.331             0.326             <1
CCc1ocnc1CNc1cc(O)cnn1        CCc1ocnc1CN=C1CC(O)=CN=N1     1.469             1.443             <1
C#CC=CCC(N)=O                 C#CC=CCC(=N)O                 0.516             0.519             <1
C#CC=CCC(N)=O                 C#CC=CC=C(N)O                 0.735             0.726             <1
COc1cccc(C(=O)NCC2CC2)c1      COc1cccc(C(O)=NCC2CC2)c1      0.627             0.619             <1
COCCC=C[N+](=O)[O-]           COCCC=C=[N+]([O-])O           1.662             1.629             <1
C#CC1CC(NC(C)=O)C(=O)O1       C#CC1CC(N=C(C)O)=C(O)O1       1.538             1.563             <1
C#CC1CC(NC(C)=O)C(=O)O1       C#CC1CC(NC(=C)O)C(=O)O1       1.071             1.111             <1
C#CC1CC(NC(C)=O)C(=O)O1       C#CC1CC(NC(=C)O)=C(O)O1       2.065             2.114             <1
C#CC1CC(NC(C)=O)C(=O)O1       C#CC1CC(N=C(C)O)C(=O)O1       0.465             0.523             <1
COP(=O)(OC)C(C)C[N+](=O)[O-]  COP(=O)(OC)C(C)C=[N+]([O-])O  0.458             0.480             <1
CC(C)C1COC(C(=O)O)C1          CC(C)C1COC(=C(O)O)C1          1.084             1.048             <1